**Calculated isomers of C15H27F2N3O3 (gas phase, 298.15 K, ±0.014 eV)**

isomer: ΔH relative to the lowest isomer listed (eV)
- O=C(NC1CCCCC1)[C@H](O)C[C@@H](CO)[C@]1(C(F)F)CNCN1: 0.047
- O=C(NC1CCCCC1)[C@H](O)C[C@H](CO)[C@@]1(C(F)F)CNCN1: 0.000
- O=C(NC1CCCCC1)[C@H](O)C[C@@H](CO)[C@@]1(C(F)F)CNCN1: 0.136
- O=C(NC1CCCCC1)[C@H](O)C[C@H](CO)[C@]1(C(F)F)CNCN1: 0.022